# Calculated acidities (isolated molecules, 298.15 K, ±2 kJ/mol)

## C=NC(=O)CC(N)=O

ion formed: atom | deprotonation enthalpy (kJ/mol)
C=NC(=O)[CH-]C(N)=O: C | 1407
C=NC(=O)CC([NH-])=O: N | 1465

## COc1cccc(C(=O)NCC=O)c1

COc1cccc(C(=O)[N-]CC=O)c1: N | 1443
COc1cccc(C(=O)N[CH-]C=O)c1: C | 1451

## CC(=O)NCC(CCC#N)C(C)C

CC(=O)[N-]CC(CCC#N)C(C)C: N | 1462
CC(=O)NCC(C[CH-]C#N)C(C)C: C | 1513
[CH2-]C(=O)NCC(CCC#N)C(C)C: C | 1556

## C=CC(NC(C)=O)OC(=O)CC(=O)O

C=CC(NC(C)=O)OC(=O)CC(=O)[O-]: O | 1348
C=CC(NC(C)=O)OC(=O)[CH-]C(=O)O: C | 1370
C=CC([N-]C(C)=O)OC(=O)CC(=O)O: N | 1426

## N#Cc1nc(C(N)=O)co1

N#Cc1nc(C([NH-])=O)co1: N | 1459

## CC(=O)C(C)(N)O

[CH2-]C(=O)C(C)(N)O: C | 1493
CC(=O)C(C)(N)[O-]: O | 1514
CC(=O)C(C)([NH-])O: N | 1585

## CC(=O)Oc1nc2ccc([N+](=O)[O-])cc2[nH]1

CC(=O)Oc1nc2ccc([N+](=O)[O-])cc2[n-]1: N | 1340
[CH2-]C(=O)Oc1nc2ccc([N+](=O)[O-])cc2[nH]1: C | 1413